Tautomeric equilibria, computed (isolated molecules, 298.15 K, from a machine-learned potential, ±1.7 kJ/mol):

tautomer A,tautomer B,ΔH (A to B) (kJ/mol),ΔG (A to B) (kJ/mol)
CC(=O)C=CC1CCC1,CC(O)=CC=C1CCC1,34,37
CC(=O)C=CC1CCC1,C=C(O)CC=C1CCC1,58,60
CC(=O)C=CC1CCC1,C=C(O)C=CC1CCC1,44,46
CC(=O)C=CC1CCC1,CC(=O)CC=C1CCC1,10,8
CC(=O)C=CCC(C)=O,C=C(O)CC=CC(C)=O,42,49
CC(=O)C=CCC(C)=O,C=C(O)C=CCC(=C)O,93,98
CC(=O)C=CCC(C)=O,CC(=O)C=CC=C(C)O,20,22
CC(=O)C=CCC(C)=O,C=C(O)C=CC=C(C)O,65,69
CC(=O)C=CCCO,CC(=O)CC=CCO,9,8
CC(=O)C=CCCO,C=C(O)CC=CCO,56,58
CC(=O)C=CCCO,CC(O)=CC=CCO,34,30
CC(=O)C=CCCO,C=C(O)C=CCCO,46,46
CC(=O)C=CCN,C=C(O)C=CCN,45,46